Reaction energies (computed, gas phase, 298.15 K, machine-learned potential, ±3 kJ/mol):

reaction,type,reaction enthalpy (kJ/mol),Gibbs energy of reaction (kJ/mol)
C=Cc1cccc(CCNC(C)=O)c1 + O[N+](=O)[O-] (nitric acid) ⇌ C=Cc1ccc([N+](=O)[O-])c(CCNC(C)=O)c1 + O (water),nitration of the aromatic ring with nitric acid,-120.4,-113.9
C=Cc1cccc(CCNC(C)=O)c1 + Cl (hydrogen chloride) ⇌ CC(=O)NCCc1cccc(CCCl)c1,addition of hydrogen chloride to the C=C bond,-51.9,-7.8
C=Cc1cccc(CCS(C)(=O)=O)c1 + Cl (hydrogen chloride) ⇌ CC(Cl)c1cccc(CCS(C)(=O)=O)c1,addition of hydrogen chloride to the C=C bond,-60.0,-13.7
C=Cc1cccc(CCS(C)(=O)=O)c1 + ClCl (chlorine) ⇌ C=Cc1cccc(C(Cl)CS(C)(=O)=O)c1 + Cl (hydrogen chloride),chlorination of a saturated carbon,-118.0,-115.4
C=Cc1cccc(CCS)c1 + C (methane) ⇌ C=Cc1cccc(CC)c1 + CS (methanethiol),exchange of groups with methane,19.2,8.8
C=Cc1cccc(CCS)c1 + C (methane) ⇌ C=C (ethylene) + Cc1cccc(CCS)c1,exchange of groups with methane,29.4,23.2
C=Cc1cccc(CCSC)c1 + ClCl (chlorine) ⇌ C=Cc1cc(Cl)cc(CCSC)c1 + Cl (hydrogen chloride),chlorination of the aromatic ring,-123.9,-121.5
C=Cc1cccc(CCSC)c1 + BrBr (bromine) ⇌ CSCCc1cccc(C(Br)CBr)c1,addition of bromine to the C=C bond,-113.6,-63.4
C=Cc1cccc(CC[N+](=O)[O-])c1 + O (water) ⇌ CC(O)c1cccc(CC[N+](=O)[O-])c1,addition of water to the C=C bond,-42.0,5.6
C=Cc1cccc(CC[N+](=O)[O-])c1 + ClCl (chlorine) ⇌ C=Cc1cccc(CC[N+](=O)[O-])c1Cl + Cl (hydrogen chloride),chlorination of the aromatic ring,-122.1,-118.3
CC(=O)CCc1cccc(Br)c1 + C#N (hydrogen cyanide) ⇌ CC(O)(C#N)CCc1cccc(Br)c1,addition of hydrogen cyanide to the carbonyl group,-46.7,4.1
CC(=O)CCc1cccc(Br)c1 + O[N+](=O)[O-] (nitric acid) ⇌ CC(=O)CCc1ccc([N+](=O)[O-])c(Br)c1 + O (water),nitration of the aromatic ring with nitric acid,-100.0,-94.0